## Conformers (calculated, isolated molecules, atoms numbered as in the SMILES, hydrogens last, ±0.1 kcal/mol)

### O=C(Nc1ccc(NS(=O)(=O)c2ccccc2)cc1)c1nnsn1

{"conformer": "1", "shape": "O1-C2-N3-C4 1°; C2-N3-C4-C5 0°; C6-C7-N8-S9 -114°; C7-N8-S9-O10 -56°; N8-S9-C12-C13 -85°; hydrogen bond N3-H···N21 2.18 Å", "energy_above_the_lowest_kcal_per_mol": 0.00}
{"conformer": "2", "shape": "O1-C2-N3-C4 -1°; C2-N3-C4-C5 0°; C6-C7-N8-S9 -112°; C7-N8-S9-O10 -56°; N8-S9-C12-C13 93°; hydrogen bond N3-H···N21 2.18 Å", "energy_above_the_lowest_kcal_per_mol": 0.00}
{"conformer": "3", "shape": "O1-C2-N3-C4 -1°; C2-N3-C4-C5 -175°; C6-C7-N8-S9 69°; C7-N8-S9-O10 172°; N8-S9-C12-C13 93°; hydrogen bond N3-H···N21 2.18 Å", "energy_above_the_lowest_kcal_per_mol": 0.01}
{"conformer": "4", "shape": "O1-C2-N3-C4 -1°; C2-N3-C4-C5 7°; C6-C7-N8-S9 -68°; C7-N8-S9-O10 -171°; N8-S9-C12-C13 -91°; hydrogen bond N3-H···N21 2.18 Å", "energy_above_the_lowest_kcal_per_mol": 0.49}
{"conformer": "5", "shape": "O1-C2-N3-C4 -1°; C2-N3-C4-C5 2°; C6-C7-N8-S9 113°; C7-N8-S9-O10 -173°; N8-S9-C12-C13 -94°", "energy_above_the_lowest_kcal_per_mol": 1.18}

### C=C[C@H](N)N/C=C\COC

{"conformer": "1", "shape": "C1-C2-C3-N4 137°; C2-C3-N4-H15 -61°; C2-C3-N5-C6 -165°; C3-N5-C6-C7 -150°; C6-C7-C8-O9 38°; hydrogen bond N5-H···O9 2.08 Å", "energy_above_the_lowest_kcal_per_mol": 0.00}
{"conformer": "2", "shape": "C1-C2-C3-N4 -115°; C2-C3-N4-H15 60°; C2-C3-N5-C6 -59°; C3-N5-C6-C7 -156°; C6-C7-C8-O9 42°; hydrogen bond N5-H···O9 2.12 Å", "energy_above_the_lowest_kcal_per_mol": 0.23}
{"conformer": "3", "shape": "C1-C2-C3-N4 -116°; C2-C3-N4-H15 60°; C2-C3-N5-C6 -173°; C3-N5-C6-C7 160°; C6-C7-C8-O9 -50°; hydrogen bond N5-H···O9 2.11 Å", "energy_above_the_lowest_kcal_per_mol": 0.69}
{"conformer": "4", "shape": "C1-C2-C3-N4 -115°; C2-C3-N4-H15 -56°; C2-C3-N5-C6 -59°; C3-N5-C6-C7 -158°; C6-C7-C8-O9 50°; hydrogen bond N5-H···O9 2.15 Å", "energy_above_the_lowest_kcal_per_mol": 0.74}
{"conformer": "5", "shape": "C1-C2-C3-N4 143°; C2-C3-N4-H15 -69°; C2-C3-N5-C6 -179°; C3-N5-C6-C7 36°; C6-C7-C8-O9 -82°; hydrogen bond N4-H···O9 2.21 Å", "energy_above_the_lowest_kcal_per_mol": 1.90}

### C#C[C@H]1C(=O)NC(=O)[C@H]1c1ccc(F)cc1

{"conformer": "1", "shape": "C7-C9-C10-C11 57°", "energy_above_the_lowest_kcal_per_mol": 0.00}
{"conformer": "2", "shape": "C7-C9-C10-C11 35°", "energy_above_the_lowest_kcal_per_mol": 0.04}

### NC[C@@H]1CC[C@H](c2ccc(C(F)(F)F)cc2)CC1

{"conformer": "1", "shape": "H19-N1-C2-C3 66°; N1-C2-C3-C4 -176°; C5-C6-C7-C8 -64°; C9-C10-C11-F12 -90°; C2 on C3 axial; C7 on C6 equatorial", "energy_above_the_lowest_kcal_per_mol": 0.00}
{"conformer": "2", "shape": "H19-N1-C2-C3 168°; N1-C2-C3-C4 -177°; C5-C6-C7-C8 -59°; C9-C10-C11-F12 45°; C2 on C3 axial; C7 on C6 equatorial", "energy_above_the_lowest_kcal_per_mol": 0.49}
{"conformer": "3", "shape": "H19-N1-C2-C3 166°; N1-C2-C3-C4 63°; C5-C6-C7-C8 -66°; C9-C10-C11-F12 148°; C2 on C3 axial; C7 on C6 equatorial", "energy_above_the_lowest_kcal_per_mol": 2.39}
{"conformer": "4", "shape": "H19-N1-C2-C3 -61°; N1-C2-C3-C4 64°; C5-C6-C7-C8 121°; C9-C10-C11-F12 49°; C2 on C3 axial; C7 on C6 equatorial", "energy_above_the_lowest_kcal_per_mol": 4.03}
{"conformer": "5", "shape": "H19-N1-C2-C3 -69°; N1-C2-C3-C4 -65°; C5-C6-C7-C8 -68°; C9-C10-C11-F12 -88°", "energy_above_the_lowest_kcal_per_mol": 4.57}

### NC[C@@H]1CC[C@@H](c2ccc(C(F)(F)F)cc2)CC1

{"conformer": "1", "shape": "H19-N1-C2-C3 72°; N1-C2-C3-C4 -63°; C5-C6-C7-C8 -119°; C9-C10-C11-F12 -32°; C2 on C3 equatorial; C7 on C6 equatorial", "energy_above_the_lowest_kcal_per_mol": 0.00}
{"conformer": "2", "shape": "H19-N1-C2-C3 -56°; N1-C2-C3-C4 -62°; C5-C6-C7-C8 62°; C9-C10-C11-F12 -31°; C2 on C3 equatorial; C7 on C6 equatorial", "energy_above_the_lowest_kcal_per_mol": 0.09}
{"conformer": "3", "shape": "H19-N1-C2-C3 77°; N1-C2-C3-C4 63°; C5-C6-C7-C8 -118°; C9-C10-C11-F12 -89°; C2 on C3 equatorial; C7 on C6 equatorial", "energy_above_the_lowest_kcal_per_mol": 0.41}
{"conformer": "4", "shape": "H19-N1-C2-C3 -60°; N1-C2-C3-C4 62°; C5-C6-C7-C8 -117°; C9-C10-C11-F12 -150°; C2 on C3 equatorial; C7 on C6 equatorial", "energy_above_the_lowest_kcal_per_mol": 0.65}
{"conformer": "5", "shape": "H19-N1-C2-C3 -68°; N1-C2-C3-C4 -178°; C5-C6-C7-C8 -127°; C9-C10-C11-F12 -38°", "energy_above_the_lowest_kcal_per_mol": 6.92}

### CN(C)CCCCCC(F)(F)F

{"conformer": "1", "shape": "C1-N2-C4-C5 -171°; N2-C4-C5-C6 52°; C4-C5-C6-C7 54°; C5-C6-C7-C8 60°; C6-C7-C8-C9 176°", "energy_above_the_lowest_kcal_per_mol": 0.00}
{"conformer": "2", "shape": "C1-N2-C4-C5 170°; N2-C4-C5-C6 -174°; C4-C5-C6-C7 -180°; C5-C6-C7-C8 -179°; C6-C7-C8-C9 179°", "energy_above_the_lowest_kcal_per_mol": 0.22}
{"conformer": "3", "shape": "C1-N2-C4-C5 -170°; N2-C4-C5-C6 60°; C4-C5-C6-C7 -82°; C5-C6-C7-C8 -178°; C6-C7-C8-C9 -179°", "energy_above_the_lowest_kcal_per_mol": 0.64}
{"conformer": "4", "shape": "C1-N2-C4-C5 69°; N2-C4-C5-C6 170°; C4-C5-C6-C7 65°; C5-C6-C7-C8 175°; C6-C7-C8-C9 180°", "energy_above_the_lowest_kcal_per_mol": 0.81}
{"conformer": "5", "shape": "C1-N2-C4-C5 66°; N2-C4-C5-C6 56°; C4-C5-C6-C7 170°; C5-C6-C7-C8 57°; C6-C7-C8-C9 64°", "energy_above_the_lowest_kcal_per_mol": 0.84}